Calculated conformers (isolated molecules, atoms numbered as in the SMILES, hydrogens last, ±0.1 kcal/mol):

**C[S@@](=O)/C=C/C=C/F**

conformer: shape, relative energy (kcal/mol)
1: C1-S2-C4-C5 -118°; C4-C5-C6-C7 -180°, 0.00
2: C1-S2-C4-C5 122°; C4-C5-C6-C7 179°, 1.79
3: C1-S2-C4-C5 -118°; C4-C5-C6-C7 37°, 3.04
4: C1-S2-C4-C5 -118°; C4-C5-C6-C7 -37°, 3.12
5: C1-S2-C4-C5 119°; C4-C5-C6-C7 35°, 4.62

**C[S@@](=O)/C=C/C=C\F**

1: C1-S2-C4-C5 -118°; C4-C5-C6-C7 -179°, 0.00
2: C1-S2-C4-C5 -117°; C4-C5-C6-C7 2°, 1.23
3: C1-S2-C4-C5 120°; C4-C5-C6-C7 179°, 1.23
4: C1-S2-C4-C5 122°; C4-C5-C6-C7 5°, 3.40

**C[S@@](=O)/C=C\C=C\F**

1: C1-S2-C4-C5 -121°; C4-C5-C6-C7 179°, 0.00
2: C1-S2-C4-C5 117°; C4-C5-C6-C7 -178°, 0.32
3: C1-S2-C4-C5 163°; C4-C5-C6-C7 38°, 2.55
4: C1-S2-C4-C5 116°; C4-C5-C6-C7 -38°, 3.49